Calculated positions (Å), relaxed molecules. Atoms in the order of the SMILES, hydrogens last

# CO/C(C[N+](=O)[O-])=N/CCCl

Bonds of each atom but hydrogen, with their lengths:
C1: O2 1.429, H12 1.087, H13 1.087, H14 1.084
O2: C1 1.429, C3 1.343
C3: O2 1.343, C4 1.506, N8 1.263
C4: C3 1.506, N5 1.499, H15 1.084, H16 1.084
N5: C4 1.499, O6 1.218, O7 1.222
O6: N5 1.218
O7: N5 1.222
N8: C3 1.263, C9 1.445
C9: N8 1.445, C10 1.514, H17 1.090, H18 1.092
C10: C9 1.514, Cl11 1.790, H19 1.085, H20 1.085
Cl11: C10 1.790

C3=N8 E: O2 and C9 on opposite sides

atom x y z
C1 0.817 -0.031 2.673
O2 0.365 -0.964 1.690
C3 0.037 -0.436 0.499
C4 -0.462 -1.537 -0.399
N5 -1.917 -1.795 -0.150
O6 -2.267 -2.953 -0.006
O7 -2.653 -0.820 -0.144
N8 0.160 0.799 0.265
C9 -0.223 1.352 -1.014
C10 1.004 1.729 -1.817
Cl11 1.889 0.272 -2.362
H12 1.724 0.463 2.334
H13 0.054 0.720 2.859
H14 1.007 -0.622 3.562
H15 -0.376 -1.276 -1.448
H16 0.060 -2.464 -0.193
H17 -0.776 2.271 -0.819
H18 -0.875 0.706 -1.605
H19 1.698 2.308 -1.217
H20 0.731 2.279 -2.712

# COC(=O)CCC[C@H]1CO1

Bonds of each atom but hydrogen, with their lengths:
C1: O2 1.431, H11 1.086, H12 1.088, H13 1.083
O2: C1 1.431, C3 1.341
C3: O2 1.341, O4 1.206, C5 1.505
O4: C3 1.206
C5: C3 1.505, C6 1.523, H14 1.092, H15 1.089
C6: C5 1.523, C7 1.527, H16 1.089, H17 1.092
C7: C6 1.527, C8 1.499, H18 1.091, H19 1.093
C8: C7 1.499, C9 1.460, O10 1.436, H20 1.086
C9: C8 1.460, O10 1.430, H21 1.082, H22 1.084
O10: C8 1.436, C9 1.430

atom x y z
C1 3.424 -0.646 -0.460
O2 2.347 0.258 -0.725
C3 1.168 -0.337 -0.959
O4 1.016 -1.533 -0.948
C5 0.099 0.679 -1.260
C6 -1.303 0.085 -1.257
C7 -1.751 -0.425 0.111
C8 -1.780 0.650 1.155
C9 -1.513 0.362 2.561
O10 -0.518 0.992 1.749
H11 3.197 -1.260 0.407
H12 3.595 -1.292 -1.318
H13 4.289 -0.021 -0.273
H14 0.333 1.098 -2.241
H15 0.199 1.492 -0.542
H16 -1.347 -0.734 -1.973
H17 -2.000 0.852 -1.602
H18 -1.086 -1.223 0.444
H19 -2.754 -0.850 0.024
H20 -2.392 1.519 0.931
H21 -1.938 0.992 3.331
H22 -1.283 -0.657 2.849